Distorted molecules: computed positions (Å), displacements from the relaxed shape (Å), forces (kcal/mol/Å, ±0.2) and work on the way back, half of force times distance (kcal/mol); atoms in the order of the SMILES, hydrogens last

CS(=O)(=O)[C@H](Cl)CCO

| atom | x (Å) | y (Å) | z (Å) | dx (Å) | dy (Å) | dz (Å) | Fx (kcal/mol/Å) | Fy (kcal/mol/Å) | Fz (kcal/mol/Å) | work (kcal/mol) |
| --- | --- | --- | --- | --- | --- | --- | --- | --- | --- | --- |
| C1 | -0.747 | 2.826 | -0.041 | 0.004 | 0.026 | 0.001 | -18.2 | -23.6 | 3.4 | 0.3 |
| S2 | -1.307 | 1.125 | -0.261 | -0.024 | -0.008 | 0.003 | -4.6 | 27.0 | 51.4 | 0.0 |
| O3 | -2.159 | 0.790 | 0.887 | -0.029 | 0.009 | 0.049 | 27.0 | 5.3 | -37.4 | 1.3 |
| O4 | -1.766 | 1.002 | -1.594 | -0.021 | 0.029 | 0.014 | -11.1 | -10.4 | -21.3 | 0.2 |
| C5 | 0.214 | 0.190 | -0.044 | 0.002 | 0.037 | 0.003 | -8.8 | -37.6 | -9.2 | 0.7 |
| Cl6 | 1.481 | 0.683 | -1.200 | 0.015 | -0.013 | -0.018 | -6.8 | 2.4 | 7.7 | 0.1 |
| C7 | -0.136 | -1.327 | -0.246 | 0.002 | -0.016 | -0.005 | 5.4 | 9.3 | 12.2 | 0.1 |
| C8 | 1.060 | -2.240 | 0.101 | 0.026 | -0.024 | 0.032 | -41.1 | 33.8 | -9.4 | 1.1 |
| O9 | 1.415 | -1.962 | 1.414 | -0.024 | -0.020 | 0.011 | 42.4 | -13.4 | 23.6 | 0.2 |
| H10 | -0.267 | 2.867 | 0.915 | 0.011 | -0.028 | -0.016 | 4.9 | 4.6 | 11.7 | 0.1 |
| H11 | -1.652 | 3.423 | -0.060 | 0.011 | 0.032 | 0.017 | -1.3 | 1.4 | 0.9 | 0.0 |
| H12 | -0.084 | 3.094 | -0.831 | -0.005 | 0.016 | 0.015 | 9.2 | 2.6 | -12.6 | 0.1 |
| H13 | 0.532 | 0.356 | 0.977 | -0.043 | 0.016 | 0.016 | 6.2 | 3.1 | 1.2 | 0.1 |
| H14 | -0.432 | -1.487 | -1.285 | 0.043 | -0.017 | -0.020 | -1.3 | 1.1 | 2.7 | 0.1 |
| H15 | -0.987 | -1.552 | 0.425 | -0.025 | -0.009 | -0.010 | 9.1 | 1.9 | -8.1 | 0.1 |
| H16 | 1.822 | -2.031 | -0.611 | -0.030 | -0.002 | 0.019 | 22.4 | 1.8 | -10.7 | 0.4 |
| H17 | 0.742 | -3.245 | 0.017 | 0.026 | 0.010 | 0.055 | -8.1 | -27.7 | -7.4 | 0.4 |
| H18 | 2.233 | -2.484 | 1.591 | 0.020 | -0.013 | -0.014 | -25.3 | 18.6 | 1.1 | 0.4 |

Sum of the work: 5.8 kcal/mol. Energy above the relaxed shape: 5.9 kcal/mol

C=C(/C=C/c1ccc(N)cc1)OC(C)=O

| atom | x (Å) | y (Å) | z (Å) | dx (Å) | dy (Å) | dz (Å) | Fx (kcal/mol/Å) | Fy (kcal/mol/Å) | Fz (kcal/mol/Å) | work (kcal/mol) |
| --- | --- | --- | --- | --- | --- | --- | --- | --- | --- | --- |
| C1 | -1.783 | 3.494 | -0.944 | 0.031 | -0.014 | -0.047 | -86.6 | 59.4 | 27.7 | 2.4 |
| C2 | -0.887 | 2.586 | -0.860 | 0.000 | 0.036 | 0.012 | 53.7 | -79.9 | 3.3 | 1.4 |
| C3 | -1.017 | 1.329 | -0.046 | -0.078 | -0.032 | -0.001 | 79.9 | 26.6 | -47.5 | 3.5 |
| C4 | -0.007 | 0.430 | 0.008 | -0.047 | -0.013 | -0.011 | 17.1 | -3.9 | -3.5 | 0.4 |
| C5 | 0.061 | -0.800 | 0.803 | 0.022 | -0.026 | -0.021 | -26.5 | 9.8 | 10.8 | 0.5 |
| C6 | 1.175 | -1.636 | 0.824 | 0.008 | -0.037 | 0.013 | -3.6 | 46.1 | -29.8 | 1.1 |
| C7 | 1.226 | -2.756 | 1.560 | 0.001 | 0.012 | 0.005 | 2.2 | -48.9 | 23.4 | 0.2 |
| C8 | 0.130 | -3.169 | 2.334 | -0.014 | -0.016 | -0.012 | -22.0 | 30.4 | 2.2 | 0.1 |
| N9 | 0.164 | -4.338 | 3.055 | -0.001 | 0.017 | 0.003 | 37.2 | -16.4 | -23.6 | 0.2 |
| C10 | -1.043 | -2.338 | 2.383 | -0.048 | 0.001 | 0.021 | 72.8 | 6.7 | -41.8 | 2.2 |
| C11 | -1.015 | -1.162 | 1.610 | 0.028 | 0.014 | -0.008 | -33.0 | -21.4 | 23.1 | 0.7 |
| O12 | 0.300 | 2.731 | -1.643 | 0.033 | 0.017 | 0.003 | -25.2 | -1.8 | 21.1 | 0.4 |
| C13 | 0.267 | 2.120 | -2.837 | -0.007 | 0.034 | 0.018 | -10.7 | -32.9 | -19.8 | 0.7 |
| C14 | 1.611 | 2.311 | -3.491 | 0.019 | 0.011 | 0.046 | -29.4 | -28.4 | -52.4 | 1.6 |
| O15 | -0.665 | 1.461 | -3.279 | -0.014 | 0.001 | 0.006 | 30.6 | 28.8 | 17.5 | 0.1 |
| H16 | -1.707 | 4.382 | -1.551 | -0.001 | 0.014 | -0.012 | 3.7 | -1.5 | -2.4 | 0.0 |
| H17 | -2.693 | 3.429 | -0.271 | -0.004 | 0.003 | 0.001 | 27.9 | 0.1 | -23.8 | 0.1 |
| H18 | -1.858 | 1.273 | 0.531 | -0.016 | 0.018 | -0.009 | -47.9 | -6.7 | 29.6 | -0.2 |
| H19 | 0.932 | 0.577 | -0.561 | 0.001 | -0.027 | 0.016 | -18.7 | 7.0 | 2.6 | 0.1 |
| H20 | 1.993 | -1.310 | 0.211 | -0.025 | 0.007 | 0.007 | 11.9 | -4.3 | -3.6 | 0.2 |
| H21 | 2.108 | -3.402 | 1.523 | -0.003 | -0.014 | 0.003 | -5.6 | 5.5 | 1.7 | 0.0 |
| H22 | 1.088 | -4.709 | 3.268 | 0.001 | -0.025 | -0.020 | -12.0 | 5.8 | -4.3 | 0.0 |
| H23 | -0.420 | -4.347 | 3.829 | 0.031 | 0.036 | -0.018 | -26.0 | -3.1 | 34.2 | 0.8 |
| H24 | -1.869 | -2.635 | 2.950 | -0.022 | -0.003 | -0.012 | -26.5 | -5.6 | 17.3 | -0.2 |
| H25 | -1.942 | -0.575 | 1.664 | 0.000 | 0.000 | 0.012 | 13.6 | 0.1 | -5.7 | 0.0 |
| H26 | 2.387 | 1.833 | -2.940 | 0.003 | -0.011 | 0.007 | 11.5 | -5.1 | 11.4 | -0.1 |
| H27 | 1.802 | 3.341 | -3.622 | -0.002 | -0.023 | -0.018 | 8.6 | 25.9 | 3.8 | 0.3 |
| H28 | 1.553 | 1.868 | -4.528 | -0.007 | 0.012 | -0.004 | 2.9 | 7.5 | 28.3 | 0.0 |

Sum of the work: 16.7 kcal/mol. Energy above the relaxed shape: 16.7 kcal/mol

C=CCCCCP(=O)(O)O

| atom | x (Å) | y (Å) | z (Å) | dx (Å) | dy (Å) | dz (Å) | Fx (kcal/mol/Å) | Fy (kcal/mol/Å) | Fz (kcal/mol/Å) | work (kcal/mol) |
| --- | --- | --- | --- | --- | --- | --- | --- | --- | --- | --- |
| C1 | -1.378 | 3.071 | 1.191 | -0.007 | 0.153 | -0.178 | -385.0 | 63.5 | 546.4 | 42.4 |
| C2 | -0.791 | 2.876 | 0.275 | -0.231 | 0.061 | -0.043 | 376.0 | -92.6 | -444.3 | 36.7 |
| C3 | -1.005 | 2.146 | -1.020 | -0.116 | 0.060 | -0.073 | 32.2 | -84.3 | 96.1 | 7.9 |
| C4 | 0.124 | 1.042 | -1.186 | 0.046 | 0.105 | 0.051 | -56.7 | -95.2 | -49.9 | 7.6 |
| C5 | -0.038 | -0.320 | -0.146 | -0.034 | -0.137 | 0.063 | 10.5 | 208.9 | 72.8 | 12.2 |
| C6 | 0.800 | -1.306 | -0.513 | -0.148 | 0.021 | 0.034 | 170.0 | -143.8 | -46.6 | 14.9 |
| P7 | 0.899 | -2.898 | 0.816 | 0.025 | -0.235 | 0.187 | -98.8 | 66.6 | -337.8 | 40.6 |
| O8 | 1.189 | -2.372 | 2.030 | 0.018 | 0.001 | -0.001 | 50.0 | 36.1 | 208.0 | -0.4 |
| O9 | -0.628 | -3.372 | 0.432 | -0.037 | -0.129 | 0.037 | 38.0 | -16.6 | 37.1 | -1.1 |
| O10 | 1.901 | -3.755 | -0.098 | 0.054 | -0.011 | -0.077 | -102.4 | 90.4 | -80.9 | 0.1 |
| H11 | -2.546 | 2.439 | 1.445 | -0.192 | -0.026 | 0.083 | 66.1 | 51.6 | -28.4 | 8.2 |
| H12 | -1.125 | 3.592 | 2.255 | -0.047 | 0.134 | -0.003 | -2.6 | -29.6 | -67.6 | 1.8 |
| H13 | 0.349 | 3.029 | 0.396 | -0.072 | -0.249 | 0.035 | -31.4 | 17.9 | -12.3 | 1.3 |
| H14 | -0.849 | 2.695 | -1.820 | 0.008 | -0.092 | -0.036 | -0.4 | 72.4 | -83.7 | 1.8 |
| H15 | -1.968 | 1.713 | -0.914 | -0.058 | 0.012 | -0.023 | -22.5 | -13.4 | -16.0 | -0.8 |
| H16 | -0.065 | 0.341 | -2.381 | 0.068 | -0.191 | -0.152 | 10.8 | 57.0 | 73.5 | 10.7 |
| H17 | 1.156 | 1.462 | -1.297 | 0.055 | 0.137 | -0.027 | -20.3 | -12.9 | 14.0 | 1.6 |
| H18 | 0.362 | 0.175 | 0.868 | 0.133 | -0.028 | 0.084 | -22.5 | -25.3 | -38.0 | 2.7 |
| H19 | -0.982 | -0.672 | 0.096 | 0.047 | -0.112 | 0.264 | -54.6 | 0.7 | -6.6 | 2.2 |
| H20 | 1.996 | -0.976 | -0.430 | 0.013 | 0.004 | 0.127 | -67.1 | -15.1 | -12.3 | 1.2 |
| H21 | 0.614 | -1.567 | -1.652 | -0.121 | 0.174 | -0.117 | 12.4 | -6.2 | 51.0 | 4.3 |
| H22 | -1.008 | -3.652 | 1.269 | -0.023 | -0.138 | 0.039 | -16.6 | -6.5 | 2.6 | -0.7 |
| H23 | 2.290 | -4.204 | 0.513 | -0.081 | -0.026 | -0.146 | 114.9 | -123.6 | 122.8 | 12.0 |

Sum of the work: 207.5 kcal/mol. Energy above the relaxed shape: 212.0 kcal/mol

CP(C)(=O)[C@H]1CCC[C@H]1C(=O)O

| atom | x (Å) | y (Å) | z (Å) | dx (Å) | dy (Å) | dz (Å) | Fx (kcal/mol/Å) | Fy (kcal/mol/Å) | Fz (kcal/mol/Å) | work (kcal/mol) |
| --- | --- | --- | --- | --- | --- | --- | --- | --- | --- | --- |
| C1 | 0.046 | 2.297 | 2.013 | 0.084 | 0.052 | 0.035 | -161.6 | -18.7 | -14.2 | 7.5 |
| P2 | 0.716 | 0.915 | 1.282 | -0.030 | 0.097 | 0.058 | 55.5 | -128.8 | 1.5 | 7.0 |
| C3 | 1.931 | 1.514 | 0.144 | -0.004 | 0.016 | 0.085 | -70.7 | -103.2 | -101.4 | 5.0 |
| O4 | 1.328 | -0.148 | 2.229 | -0.029 | -0.031 | 0.017 | -19.6 | 49.5 | -19.1 | 0.6 |
| C5 | -0.502 | -0.047 | 0.330 | 0.055 | -0.026 | 0.048 | -54.0 | 53.6 | -41.7 | 3.2 |
| C6 | -0.889 | 0.452 | -1.181 | 0.001 | -0.021 | -0.050 | -23.9 | 48.5 | 68.3 | 2.2 |
| C7 | -1.736 | -0.652 | -1.724 | -0.005 | 0.016 | 0.018 | 9.6 | -29.5 | 4.0 | 0.2 |
| C8 | -1.526 | -1.912 | -0.828 | -0.033 | -0.007 | 0.019 | -3.2 | 12.2 | 14.8 | -0.2 |
| C9 | -0.375 | -1.518 | 0.100 | -0.043 | 0.022 | 0.018 | 60.2 | -15.7 | -21.7 | 1.7 |
| C10 | 1.052 | -1.830 | -0.539 | 0.041 | 0.010 | 0.032 | -49.7 | -3.0 | -66.3 | 2.1 |
| O11 | 1.107 | -2.043 | -1.785 | -0.020 | 0.046 | -0.041 | 17.9 | 12.3 | 92.6 | 1.8 |
| O12 | 2.074 | -1.838 | 0.304 | -0.006 | -0.029 | 0.072 | 23.7 | -31.8 | -75.8 | 2.3 |
| H13 | -0.534 | 2.948 | 1.232 | -0.002 | 0.088 | 0.005 | 25.5 | -26.0 | 33.5 | 1.1 |
| H14 | 0.729 | 2.829 | 2.509 | 0.010 | -0.008 | 0.020 | 59.1 | 48.5 | 45.7 | -0.6 |
| H15 | -0.784 | 1.830 | 2.776 | -0.015 | -0.075 | 0.066 | 45.6 | 32.8 | -38.0 | 2.8 |
| H16 | 1.457 | 2.145 | -0.556 | -0.015 | -0.084 | 0.046 | -12.4 | 30.0 | -14.4 | 1.5 |
| H17 | 2.666 | 1.946 | 0.603 | -0.058 | -0.034 | -0.033 | 101.0 | 58.1 | 60.0 | 4.9 |
| H18 | 2.316 | 0.677 | -0.593 | -0.061 | -0.019 | -0.063 | -12.8 | 29.1 | 44.4 | 1.3 |
| H19 | -1.477 | 0.089 | 0.848 | -0.026 | 0.021 | -0.062 | 11.4 | -0.5 | 3.1 | 0.2 |
| H20 | -0.014 | 0.669 | -1.728 | -0.043 | 0.071 | -0.024 | 23.1 | -1.6 | -17.4 | 0.3 |
| H21 | -1.465 | 1.443 | -1.086 | -0.053 | 0.014 | 0.039 | 18.1 | -30.7 | -5.1 | 0.8 |
| H22 | -2.768 | -0.404 | -1.756 | 0.019 | 0.001 | 0.004 | -19.2 | 7.3 | -1.4 | 0.2 |
| H23 | -1.408 | -0.892 | -2.703 | 0.012 | -0.032 | 0.063 | 2.9 | -3.9 | -23.6 | 0.7 |
| H24 | -2.433 | -2.041 | -0.189 | -0.060 | 0.064 | 0.047 | 15.5 | -5.9 | -12.7 | 1.0 |
| H25 | -1.271 | -2.822 | -1.394 | -0.001 | -0.027 | 0.034 | -7.9 | 9.8 | 6.6 | 0.0 |
| H26 | -0.321 | -2.025 | 1.017 | 0.051 | 0.036 | -0.022 | -9.9 | -19.5 | 31.2 | 0.9 |
| H27 | 1.919 | -1.470 | 1.149 | 0.067 | -0.046 | 0.040 | -24.2 | 27.4 | 47.4 | 0.5 |

Sum of the work: 49.3 kcal/mol. Energy above the relaxed shape: 49.3 kcal/mol